Reaction enthalpies from bond strengths, computed (gas phase, 298.15 K, bond dissociation enthalpies in kJ/mol, ±2 kJ/mol)

C=Cc1ccc(N)s1 + chloromethane, CCl -> C=Cc1ccc(C)s1 + NCl: ΔH 80.6 kJ/mol
  broken: C-N in C=Cc1ccc(N)s1 440.5, C-Cl in chloromethane, CCl 349.7
  formed: C-C in C=Cc1ccc(C)s1 453.2, N-Cl in NCl 256.4

O=CC(=O)C=CC(O)F + ammonia, N -> NC(O)F + C=CC(=O)C=O: ΔH 1.8 kJ/mol
  broken: C-C in O=CC(=O)C=CC(O)F 420.4, N-H in ammonia, N 448.6
  formed: C-N in NC(O)F 402.3, C-H in C=CC(=O)C=O 464.9